**Computed enthalpies of isomers (isolated molecules, 298.15 K)**

**C7H12O (±0.008 eV)**

isomer	relative enthalpy (eV)
C=CCO/C=C\CC	0.030
C=CCO/C=C/CC	0.000

**C14H20N2O2 (±0.012 eV)**

isomer	relative enthalpy (eV)
C=C[C@H]1C[C@@H](OC)CC[C@H]1OCc1ccnnc1	0.057
C=C[C@H]1C[C@@H](OC)CC[C@@H]1OCc1ccnnc1	0.027
C=C[C@H]1C[C@H](OC)CC[C@H]1OCc1ccnnc1	0.018
C=C[C@H]1C[C@H](OC)CC[C@@H]1OCc1ccnnc1	0.000

**C15H28N2O3S (±0.013 eV)**

isomer	relative enthalpy (eV)
OC[C@H]1CCCC[C@H](NC[C@@H]2CO[C@H]3NCSC[C@]23O)C1	0.149
OC[C@H]1CCCC[C@@H](NC[C@H]2CO[C@H]3NCSC[C@@]23O)C1	0.109
OC[C@H]1CCCC[C@H](NC[C@H]2CO[C@H]3NCSC[C@]23O)C1	0.106
OC[C@H]1CCCC[C@H](NC[C@@H]2CO[C@H]3NCSC[C@@]23O)C1	0.000

**C10H11F3O2S (±0.03 eV)**

isomer	relative enthalpy (eV)
C[S@](=O)COCc1ccc(C(F)(F)F)cc1	1.575
C[S@](=O)[C@@H](O)Cc1ccc(C(F)(F)F)cc1	0.908
CO[C@](O)(CS)c1ccc(C(F)(F)F)cc1	0.394
O[C@H](S)[C@H](O)Cc1ccc(C(F)(F)F)cc1	0.273
C[C@H](CC(F)(F)F)OC(=O)Cc1cccs1	0.000